# Acidities, calculated (gas phase, 298.15 K, from a machine-learned potential, ±0.02 eV)

## O=Cc1nc(O)cs1

ion formed: atom | deprotonation enthalpy (eV)
O=Cc1nc([O-])cs1: O | 14.609

## NCC1CCC(N)C1

[NH-]C1CCC(CN)C1: N | 16.990
[NH-]CC1CCC(N)C1: N | 17.044

## CC(=O)SCC(=O)O

CC(=O)SCC(=O)[O-]: O | 14.546
[CH2-]C(=O)SCC(=O)O: C | 14.703
CC(=O)S[CH-]C(=O)O: C | 15.268

## CC(=O)C(C)=NO

CC(=O)C(C)=N[O-]: O | 14.928
[CH2-]C(=O)C(C)=NO: C | 15.757

## C=C(C)C=NOC(C)=O

C=C(C)C=NOC([CH2-])=O: C | 15.854